# Bonds broken and formed (calculated, gas phase, 298.15 K, bond dissociation enthalpies in kJ/mol, ±3 kJ/mol)

C=C(COC=CC1CO1)OC(C)=O + N (ammonia) -> C=C(CN)OC(C)=O + OC=CC1CO1: ΔH -9.4 kJ/mol
  broken: C-O in C=C(COC=CC1CO1)OC(C)=O 208.7, N-H in N (ammonia) 448.6
  formed: C-N in C=C(CN)OC(C)=O 305.4, O-H in OC=CC1CO1 361.3

COc1ccc(C(C=O)CC2CC2)cc1 + ClCl (chlorine) -> Cl (hydrogen chloride) + COc1ccc(C(C=O)CC2CC2)c(Cl)c1: ΔH -122.9 kJ/mol
  broken: H-C in COc1ccc(C(C=O)CC2CC2)cc1 471.2, Cl-Cl in ClCl (chlorine) 242.0
  formed: H-Cl in Cl (hydrogen chloride) 431.1, C-Cl in COc1ccc(C(C=O)CC2CC2)c(Cl)c1 405.0